Computed positions (Å), relaxed molecules. Atoms in the order of the SMILES, hydrogens last

# CC(C)/C=C/C[C@H]1CO1

{"atoms": ["C", "C", "C", "C", "C", "C", "C", "C", "O", "H", "H", "H", "H", "H", "H", "H", "H", "H", "H", "H", "H", "H", "H"],
 "positions": [[-2.916, -0.768, 1.044], [-1.467, -1.181, 0.797], [-1.41, -2.569, 0.163], [-0.775, -0.178, -0.076], [0.286, 0.546, 0.281], [0.979, 1.532, -0.608], [2.419, 1.158, -0.826], [3.47, 2.166, -0.935], [3.297, 1.419, 0.274], [-2.97, 0.201, 1.54], [-3.457, -0.694, 0.099], [-3.426, -1.503, 1.666], [-0.943, -1.211, 1.755], [-1.902, -2.563, -0.812], [-1.917, -3.302, 0.79], [-0.38, -2.893, 0.017], [-1.191, -0.048, -1.074], [0.707, 0.419, 1.274], [0.958, 2.528, -0.159], [0.47, 1.588, -1.572], [2.59, 0.194, -1.293], [3.199, 3.213, -0.865], [4.378, 1.944, -1.481]]}

Double bond: C4=C5

# C[S@](=O)[C@H]1CC[C@H](c2ccc(F)cc2)C1=O

{"atoms": ["C", "S", "O", "C", "C", "C", "C", "C", "C", "C", "C", "F", "C", "C", "C", "O", "H", "H", "H", "H", "H", "H", "H", "H", "H", "H", "H", "H", "H"],
 "positions": [[-3.228, -1.981, -1.792], [-2.082, -0.851, -2.578], [-1.559, -1.523, -3.79], [-0.765, -1.005, -1.3], [0.524, -0.411, -1.855], [0.428, 1.08, -1.495], [-0.215, 1.111, -0.108], [0.734, 0.973, 1.07], [2.091, 0.695, 0.922], [2.921, 0.561, 2.033], [2.371, 0.706, 3.29], [3.164, 0.58, 4.366], [1.027, 0.981, 3.478], [0.216, 1.11, 2.361], [-1.141, -0.109, -0.126], [-2.044, -0.316, 0.648], [-3.439, -1.624, -0.786], [-4.129, -1.993, -2.401], [-2.769, -2.967, -1.776], [-0.715, -2.056, -1.024], [1.372, -0.878, -1.356], [0.623, -0.591, -2.924], [-0.236, 1.577, -2.204], [1.386, 1.593, -1.536], [-0.831, 1.996, 0.05], [2.525, 0.585, -0.06], [3.974, 0.348, 1.928], [0.638, 1.094, 4.478], [-0.839, 1.314, 2.489]]}

Double bonds: S2=O3, C15=O16
Aromatic bonds: C8:C9, C8:C14, C9:C10, C10:C11, C11:C13, C13:C14

# N#CC(=N)CC=O

{"atoms": ["N", "C", "C", "N", "C", "C", "O", "H", "H", "H", "H"],
 "positions": [[2.137, -0.536, 1.731], [1.161, -0.118, 1.271], [-0.091, 0.388, 0.735], [-0.636, 1.457, 1.158], [-0.732, -0.422, -0.349], [0.07, -0.402, -1.63], [1.082, 0.235, -1.77], [-0.074, 1.892, 1.887], [-0.856, -1.462, -0.039], [-1.724, -0.015, -0.549], [-0.337, -1.016, -2.449]]}

Double bonds: C3=N4, C6=O7
Triple bond: N1#C2

# O=S(=O)(O)OCCCl

{"atoms": ["O", "S", "O", "O", "O", "C", "C", "Cl", "H", "H", "H", "H", "H"],
 "positions": [[-1.358, 1.393, 1.593], [-1.659, 0.264, 0.8], [-2.931, 0.02, 0.245], [-1.22, -0.977, 1.67], [-0.657, 0.185, -0.405], [0.717, 0.518, -0.121], [1.546, -0.043, -1.241], [1.579, -1.821, -1.189], [-1.548, -1.782, 1.249], [1.011, 0.088, 0.836], [0.808, 1.602, -0.081], [1.143, 0.248, -2.206], [2.571, 0.305, -1.151]]}

Double bonds: O1=S2, S2=O3